**Computed geometry (gas phase, Å, at the energy minimum)**

21
C8H12O
H -2.265 1.456 -1.655
C -0.420 0.261 1.165
C -2.418 0.385 -1.729
C -0.783 -0.291 0.003
H -1.164 0.651 1.850
H -2.893 0.460 -3.780
H 2.038 0.390 -0.204
H 4.253 -0.268 0.738
H 1.929 -1.171 0.566
O 1.195 0.919 2.714
H 3.645 1.163 1.580
C 3.469 0.106 1.394
H -0.026 -0.670 -0.675
H -2.869 -0.048 0.317
C 2.105 -0.111 0.765
H -2.914 -1.217 -3.004
H -2.441 -1.452 -0.662
H 3.540 -0.408 2.350
C -2.758 -0.151 -2.900
C 0.976 0.398 1.637
C -2.201 -0.404 -0.470
SMILES: C=CC/C=C/C(=O)CC

25
C10H14O
C 1.108 1.448 1.163
H -1.656 -1.041 -0.487
C -1.277 1.046 1.725
C 0.004 0.703 1.873
H -0.411 -0.855 3.290
C 0.369 0.199 -1.461
H -0.298 0.916 -0.996
H 1.748 1.939 1.896
H -2.999 -1.899 -1.420
C -0.113 -0.421 -2.730
H 0.927 -1.209 2.188
H -0.234 0.362 -3.486
C 0.437 -0.422 2.764
H 0.641 -1.107 -3.120
H -1.867 -1.496 -3.511
C -2.057 -1.370 -1.436
C 1.537 -0.090 -0.878
H 0.683 2.207 0.507
H 1.167 -0.073 3.496
O 3.119 0.222 0.810
C -1.426 -1.142 -2.587
C 2.016 0.510 0.383
H 2.216 -0.811 -1.318
H -2.060 0.522 2.256
H -1.574 1.861 1.079
SMILES: C=CC/C=C/C(=O)CC(=C)C

25
C10H14O
H 1.691 -1.301 -1.908
H -0.355 0.228 -1.851
C 2.941 1.064 0.299
H -1.650 0.329 2.152
C 2.482 0.466 -0.997
C 2.603 1.100 -2.165
C 0.537 -0.826 -0.160
H 3.728 0.451 0.741
H 3.322 2.072 0.153
C -2.580 -0.069 1.764
C -0.603 -0.279 -0.928
O 0.454 -1.161 1.008
C 1.858 -0.904 -0.907
H -4.684 -0.052 1.887
H -1.775 -1.867 0.969
H -2.628 0.053 -1.234
C -3.746 0.339 2.261
H -3.793 1.064 3.060
H 2.127 1.097 1.025
C -2.441 -1.068 0.650
H 2.275 0.644 -3.090
C -1.892 -0.399 -0.577
H -3.420 -1.488 0.420
H 3.044 2.086 -2.223
H 2.505 -1.580 -0.348
SMILES: C=CC/C=C\C(=O)CC(=C)C

23
C9H12O2
H 0.125 -3.302 -1.007
H -1.052 2.918 -1.071
C -1.625 2.582 0.960
O 0.910 -1.215 -2.625
C -0.582 2.647 -0.123
C 0.254 0.682 -1.421
H 0.708 1.021 0.601
H -1.416 0.558 1.553
C -1.921 1.505 1.686
H 2.452 -1.877 -0.796
H 1.205 -3.967 0.204
C 0.195 1.384 -0.282
H -0.275 1.010 -2.307
C 0.966 -0.597 -1.578
C 1.721 -1.182 -0.390
O 0.274 -1.396 1.494
H -0.493 -3.662 0.638
H -2.687 1.553 2.446
C 0.733 -1.919 0.503
H 2.211 -0.409 0.196
H 0.111 3.460 0.118
H -2.162 3.506 1.140
C 0.352 -3.302 0.059
SMILES: C=CC/C=C/C(=O)CC(C)=O